Computed tautomeric equilibria (isolated molecules, 298.15 K, from a machine-learned potential, ±0.6 kcal/mol):

| tautomer A | tautomer B | ΔH (A to B) (kcal/mol) | ΔG (A to B) (kcal/mol) | B at equilibrium (%) |
| --- | --- | --- | --- | --- |
| COc1cccc(NC[N+](=O)[O-])c1 | COc1cccc(NC=[N+]([O-])O)c1 | 10.0 | 9.2 | <1 |
| CS(=O)(=O)CNc1cccc(O)c1 | CS(=O)(=O)CN=C1C=CCC(=O)C1 | 18.2 | 17.4 | <1 |
| CS(=O)(=O)CNc1cccc(O)c1 | CS(=O)(=O)CN=C1C=C(O)C=CC1 | 21.9 | 21.4 | <1 |
| CS(=O)(=O)CNc1cccc(O)c1 | CS(=O)(=O)CNC1=CC=CC(=O)C1 | 15.3 | 14.4 | <1 |
| CS(=O)(=O)CNc1cccc(O)c1 | CS(=O)(=O)CN=C1C=CC=C(O)C1 | 22.5 | 22.1 | <1 |
| CS(=O)(=O)CNc1cccc(S)c1 | CS(=O)(=O)CN=C1C=CC=C(S)C1 | 21.8 | 21.8 | <1 |
| CS(=O)(=O)CNc1cccc(S)c1 | CS(=O)(=O)CN=C1C=CCC(S)=C1 | 20.8 | 20.8 | <1 |
| CS(=O)(=O)CNc1cccc(S)c1 | CS(=O)(=O)CNC1=CC=CC(=S)C1 | 21.7 | 21.6 | <1 |
| CS(=O)(=O)CNc1cccc(S)c1 | CS(=O)(=O)CN=C1C=C(S)C=CC1 | 22.0 | 22.0 | <1 |